Reaction energies (computed, gas phase, 298.15 K, ±3 kJ/mol)

reaction: type, heat of reaction (kJ/mol)
CCc1ncc(OC(C)=O)cn1 + ClCl ⇌ CCc1ncc(OC(C)=O)c(Cl)n1 + Cl: chlorination of the aromatic ring, -128
O=C(O)C1CSCS1 + ClCl ⇌ O=C(O)C1CSC(Cl)S1 + Cl: chlorination of a saturated carbon, -114
N#CC1OCCC(O)C1NOC(F)F + ClCl ⇌ N#CC1OCCC(O)C1(Cl)NOC(F)F + Cl: chlorination of a saturated carbon, -125
CS(=O)(=O)c1csc(C#N)n1 + ClCl ⇌ CS(=O)(=O)c1nc(C#N)sc1Cl + Cl: chlorination of the aromatic ring, -92